Calculated positions (nm), relaxed positions (nm), forces (kJ/mol/nm, ±9) and work on the way back, half of force times distance (kJ/mol), distorted molecules. Atoms in the order of the SMILES, hydrogens last

NC(=O)/C=C\C=C\F

14
positions, relaxed positions, forces, work
N 0.2521 -0.1392 -0.0376 0.2503 -0.1426 -0.0298 1887 -5099 8769 41.2
C 0.1386 -0.0934 -0.0047 0.1339 -0.0894 0.0169 -2307 -2563 12901 139.6
O 0.0923 -0.1068 0.1292 0.0948 -0.1112 0.1303 1999 99 -5518 -0.8
C 0.0695 -0.0173 -0.0843 0.0628 -0.0046 -0.0819 -6338 6382 -4500 56.4
C -0.0530 0.0630 -0.0525 -0.0539 0.0583 -0.0598 1595 -2134 256 3.4
C -0.1508 0.0670 0.0734 -0.1326 0.0566 0.0618 6410 -765 -5727 95.5
C -0.2591 0.1363 0.0738 -0.2463 0.1257 0.0663 2350 -408 -3250 29.4
F -0.3208 0.1224 0.1788 -0.3230 0.1279 0.1757 -4888 853 5228 -0.4
H 0.3209 -0.1942 0.0228 0.3027 -0.2021 0.0316 -2054 1305 -917 9.5
H 0.2785 -0.1183 -0.1164 0.2822 -0.1277 -0.1234 3739 2284 -9873 30.7
H 0.1205 -0.0043 -0.1856 0.1092 0.0069 -0.1790 -1274 351 1009 12.5
H -0.0807 0.1266 -0.1328 -0.0943 0.1173 -0.1414 -241 433 -787 3.0
H -0.0857 0.0232 0.1390 -0.0983 -0.0003 0.1468 68 -1423 2874 27.5
H -0.2940 0.1891 -0.0104 -0.2873 0.1851 -0.0142 -945 683 -466 -3.6

Sum of the work: 443.9 kJ/mol. Energy above the relaxed shape: 453.4 kJ/mol

O=C(O)CCOCOCB(O)O

23
positions, relaxed positions, forces, work
O 0.2608 -0.3181 0.1940 0.2658 -0.3210 0.2032 1363 -2543 1775 15.3
C 0.2200 -0.2620 0.1005 0.2152 -0.2611 0.1122 -3106 1903 -2187 -4.5
O 0.1390 -0.3194 -0.0017 0.1444 -0.3229 0.0151 1809 -3009 3223 37.2
C 0.2166 -0.1137 0.0965 0.2196 -0.1124 0.0913 3845 -13 -3162 14.0
C 0.0856 -0.0599 0.1088 0.0822 -0.0505 0.1102 -4170 3514 2847 25.6
O 0.0973 0.0848 0.0792 0.0962 0.0886 0.0869 -785 953 -125 1.8
C -0.0201 0.1691 0.1071 -0.0221 0.1592 0.1095 -1464 -8323 933 43.8
O -0.1345 0.1274 0.0200 -0.1247 0.1251 0.0209 3345 264 3498 17.7
C -0.0843 0.1526 -0.1014 -0.0963 0.1601 -0.1150 -5541 3869 -6072 89.0
B -0.2356 0.1265 -0.1984 -0.2214 0.1196 -0.2024 6912 1450 -2932 49.9
O -0.2189 0.1486 -0.3404 -0.2175 0.1414 -0.3363 -3276 -1112 1485 4.8
O -0.3207 0.0531 -0.1402 -0.3311 0.0642 -0.1447 -3532 -1190 -17147 50.3
H 0.1410 -0.4175 0.0408 0.1453 -0.4170 0.0366 -423 2718 -1880 3.7
H 0.3018 -0.0772 0.1580 0.2900 -0.0700 0.1621 -1160 31 8 7.0
H 0.2449 -0.0838 -0.0117 0.2534 -0.0917 -0.0101 -157 -389 1403 2.0
H 0.0101 -0.1023 0.0450 0.0104 -0.0941 0.0407 121 -353 -647 0.0
H 0.0317 -0.0621 0.2133 0.0461 -0.0675 0.2124 1345 -323 -1330 11.2
H -0.0564 0.1306 0.2009 -0.0613 0.1384 0.2093 -64 478 802 5.4
H 0.0030 0.2655 0.1102 0.0045 0.2645 0.0990 1009 3855 -746 3.0
H -0.0078 0.1093 -0.1606 -0.0058 0.1093 -0.1493 1107 -1183 654 4.8
H -0.0802 0.2653 -0.1179 -0.0767 0.2677 -0.1222 713 -917 305 -0.5
H -0.3048 0.1152 -0.3857 -0.2986 0.1139 -0.3796 2126 834 890 8.8
H -0.3217 0.0518 -0.0628 -0.3176 0.0561 -0.0499 -15 -516 18405 117.6

Sum of the work: 507.7 kJ/mol. Energy above the relaxed shape: 505.6 kJ/mol

CC#CCC(=O)NCC(=O)O

20
positions, relaxed positions, forces, work
C 0.2550 -0.0188 -0.2494 0.2517 -0.0242 -0.2527 -3028 1560 673 -0.3
C 0.2217 0.0486 -0.1167 0.2171 0.0330 -0.1230 2501 -5926 -12376 79.5
C 0.1987 0.0921 -0.0170 0.1894 0.0806 -0.0157 -3145 4426 11756 -3.2
C 0.1536 0.1374 0.1184 0.1490 0.1349 0.1137 -2928 1803 -4801 15.8
C 0.0150 0.0779 0.1656 0.0101 0.0939 0.1611 3565 5627 727 34.6
O -0.0342 0.1250 0.2645 -0.0331 0.1317 0.2687 96 -113 3554 7.1
N -0.0608 0.0349 0.0766 -0.0605 0.0150 0.0778 -4339 -7187 -5110 67.8
C -0.1845 -0.0446 0.1289 -0.1925 -0.0285 0.1130 -2870 8159 -10580 161.3
C -0.2603 -0.1158 -0.0064 -0.2475 -0.1137 0.0021 20935 5373 -2993 126.9
O -0.1868 -0.1350 -0.1078 -0.1894 -0.1407 -0.0997 -2578 881 1902 8.5
O -0.3584 -0.1574 0.0236 -0.3713 -0.1567 0.0306 -16327 -6186 4456 118.7
H 0.2776 0.0614 -0.3179 0.2851 0.0534 -0.3214 738 -181 -323 4.1
H 0.3251 -0.0921 -0.2321 0.3316 -0.0975 -0.2424 2052 -1056 52 9.3
H 0.1709 -0.0758 -0.2990 0.1655 -0.0739 -0.2967 339 829 972 1.0
H 0.1516 0.2520 0.1063 0.1500 0.2438 0.1119 -308 -1745 1089 10.5
H 0.2145 0.1012 0.1847 0.2185 0.1045 0.1919 3749 -1116 3725 19.1
H -0.0274 -0.0140 -0.0088 -0.0217 -0.0147 -0.0104 116 716 747 -0.5
H -0.2615 0.0651 0.1196 -0.2596 0.0560 0.1295 1428 -3154 1189 21.6
H -0.1749 -0.0687 0.2207 -0.1926 -0.0863 0.2055 277 -2409 5945 -26.4
H -0.4039 -0.2100 -0.0422 -0.3999 -0.2105 -0.0444 -273 -302 -601 0.2

Sum of the work: 655.4 kJ/mol. Energy above the relaxed shape: 641.9 kJ/mol